## Acidities, computed (gas phase, 298.15 K, ±2 kJ/mol)

### COC(Cl)CCS(C)(=O)=O

ion formed: atom, deprotonation enthalpy (kJ/mol)
[CH2-]S(=O)(=O)CCC(Cl)OC: C, 1507.2
COC(Cl)C[CH-]S(C)(=O)=O: C, 1509.5

### N#Cc1cnccc1CN

N#Cc1cnccc1C[NH-]: N, 1569.7

### CSCC(=O)C=C(O)CCl

CSCC(=O)C=C([O-])CCl: O, 1395.3
CS[CH-]C(=O)C=C(O)CCl: C, 1433.3

### NCCC(=O)Nc1cccc(S)c1

NCCC(=O)Nc1cccc([S-])c1: S, 1412.9
NCCC(=O)[N-]c1cccc(S)c1: N, 1438.9
NC[CH-]C(=O)Nc1cccc(S)c1: C, 1517.6

### CC(=O)OC(COC(F)(F)F)c1ccc(C)cc1

[CH2-]C(=O)OC(COC(F)(F)F)c1ccc(C)cc1: C, 1513.8

### CCc1cnccc1S(C)(=O)=O

[CH2-]S(=O)(=O)c1ccncc1CC: C, 1487.8

### NCNC(=O)CBr

NC[N-]C(=O)CBr: N, 1463.5
NCNC(=O)[CH-]Br: C, 1517.2
[NH-]CNC(=O)CBr: N, 1581.9